# Enthalpies of homolysis of FC(F)(F)OCSc1nnsn1 (computed, gas phase, 298.15 K, from a machine-learned potential, ±2 kJ/mol)

{"bond": "C-F", "radicals_formed": "[F] (fluorine atom) + F[C](F)OCSc1nnsn1", "enthalpy_of_homolysis_kj_per_mol": 533.6}
{"bond": "C-O", "radicals_formed": "F[C](F)F + [O]CSc1nnsn1", "enthalpy_of_homolysis_kj_per_mol": 429.1}
{"bond": "C-H", "radicals_formed": "FC(F)(F)O[CH]Sc1nnsn1 + [H] (hydrogen atom)", "enthalpy_of_homolysis_kj_per_mol": 406.4}
{"bond": "C-S", "radicals_formed": "FC(F)(F)OC[S] + [c]1nnsn1", "enthalpy_of_homolysis_kj_per_mol": 378.5}
{"bond": "C-O", "radicals_formed": "[O]C(F)(F)F + [CH2]Sc1nnsn1", "enthalpy_of_homolysis_kj_per_mol": 369.1}
{"bond": "C-S", "radicals_formed": "[CH2]OC(F)(F)F + [S]c1nnsn1", "enthalpy_of_homolysis_kj_per_mol": 298.5}